Computed bond strengths (gas phase, 298.15 K, machine-learned potential, ±0.5 kcal/mol)

OCCB(O)O

bond: radicals formed; bond dissociation enthalpy (kcal/mol)
B-O: O[B]CCO + [OH] (hydroxyl radical); 152.1
O-H: [O]B(O)CCO + [H] (hydrogen atom); 115.4
C-B: [CH2]CO + O[B]O; 106.5
O-H: [O]CCB(O)O + [H] (hydrogen atom); 105.7
C-O: [OH] (hydroxyl radical) + [CH2]CB(O)O; 95.9
C-H: OC[CH]B(O)O + [H] (hydrogen atom); 95.2
C-H: O[CH]CB(O)O + [H] (hydrogen atom); 95.1
C-C: [CH2]O + [CH2]B(O)O; 85.0

ONC1CC(C=Cc2ccn(COc3cccc(S)c3)n2)CCN1

C-C: [CH]=CC1CCNC(NO)C1 + Sc1cccc(OCn2cc[c]n2)c1; 121.5
C-H: ONC1CC(C=Cc2[c]cn(COc3cccc(S)c3)n2)CCN1 + [H] (hydrogen atom); 121.4
C-H: ONC1CC(C=Cc2c[c]n(COc3cccc(S)c3)n2)CCN1 + [H] (hydrogen atom); 121.0
C-H: ONC1CC(C=Cc2ccn(COc3[c]ccc(S)c3)n2)CCN1 + [H] (hydrogen atom); 115.3
C-H: ONC1CC(C=Cc2ccn(COc3cc[c]c(S)c3)n2)CCN1 + [H] (hydrogen atom); 114.9
C-H: ONC1CC(C=Cc2ccn(COc3[c]c(S)ccc3)n2)CCN1 + [H] (hydrogen atom); 114.5
C-H: ONC1CC(C=Cc2ccn(COc3c[c]cc(S)c3)n2)CCN1 + [H] (hydrogen atom); 113.8
C-H: ONC1CC([C]=Cc2ccn(COc3cccc(S)c3)n2)CCN1 + [H] (hydrogen atom); 109.5
C-H: ONC1CC(C=[C]c2ccn(COc3cccc(S)c3)n2)CCN1 + [H] (hydrogen atom); 107.7
C-O: [O]Cn1ccc(C=CC2CCNC(NO)C2)n1 + Sc1c[c]ccc1; 103.4
C-H: ONC1CC(C=Cc2ccn(COc3cccc(S)c3)n2)[CH]CN1 + [H] (hydrogen atom); 101.6
C-H: ONC1[CH]C(C=Cc2ccn(COc3cccc(S)c3)n2)CCN1 + [H] (hydrogen atom); 100.5
C-C: ONC1C[CH]CCN1 + [CH]=Cc1ccn(COc2cccc(S)c2)n1; 98.9
N-H: ONC1CC(C=Cc2ccn(COc3cccc(S)c3)n2)CC[N]1 + [H] (hydrogen atom); 95.9
C-H: ONC1CC(C=Cc2ccn([CH]Oc3cccc(S)c3)n2)CCN1 + [H] (hydrogen atom); 95.2
C-H: ON[C]1CC(C=Cc2ccn(COc3cccc(S)c3)n2)CCN1 + [H] (hydrogen atom); 93.5
C-H: ONC1CC(C=Cc2ccn(COc3cccc(S)c3)n2)C[CH]N1 + [H] (hydrogen atom); 91.9
C-S: ONC1CC(C=Cc2ccn(COc3c[c]ccc3)n2)CCN1 + [SH] (sulfanyl radical); 88.9
C-N: ONC1CC(C=CC2=N[N]C=C2)CCN1 + [CH2]Oc1cccc(S)c1; 87.7
S-H: ONC1CC(C=Cc2ccn(COc3cccc([S])c3)n2)CCN1 + [H] (hydrogen atom); 81.7
N-H: O[N]C1CC(C=Cc2ccn(COc3cccc(S)c3)n2)CCN1 + [H] (hydrogen atom); 81.3
C-H: ONC1C[C](C=Cc2ccn(COc3cccc(S)c3)n2)CCN1 + [H] (hydrogen atom); 79.9
O-H: [O]NC1CC(C=Cc2ccn(COc3cccc(S)c3)n2)CCN1 + [H] (hydrogen atom); 75.3
C-N: [NH]O + Sc1cccc(OCn2ccc(C=CC3C[CH]NCC3)n2)c1; 65.9
N-O: [OH] (hydroxyl radical) + [NH]C1CC(C=Cc2ccn(COc3cccc(S)c3)n2)CCN1; 64.8
C-O: [CH2]n1ccc(C=CC2CCNC(NO)C2)n1 + [O]c1cccc(S)c1; 62.1

CN(C)CC=CO

C-O: [CH]=CCN(C)C + [OH] (hydroxyl radical); 114.6
C-H: CN(C)C[C]=CO + [H] (hydrogen atom); 113.9
C-H: CN(C)CC=[C]O + [H] (hydrogen atom); 110.0
C-C: [CH2]N(C)C + [CH]=CO; 99.2
C-H: [CH2]N(C)CC=CO + [H] (hydrogen atom); 94.7
O-H: CN(C)CC=C[O] + [H] (hydrogen atom); 88.1
C-H: CN(C)[CH]C=CO + [H] (hydrogen atom); 82.9
C-N: [CH3] (methyl radical) + C[N]CC=CO; 79.5
C-N: C[N]C + [CH2]C=CO; 68.8

COC(=O)c1cncc(SC)c1

C-H: COC(=O)c1[c]c(SC)cnc1 + [H] (hydrogen atom); 113.2
C-H: COC(=O)c1[c]ncc(SC)c1 + [H] (hydrogen atom); 109.1
C-C: CO[C]=O + CSc1c[c]cnc1; 107.7
C-H: COC(=O)c1cn[c]c(SC)c1 + [H] (hydrogen atom); 106.9
C-O: C[O] (methoxy radical) + CSc1cncc([C]=O)c1; 101.1
C-H: [CH2]OC(=O)c1cncc(SC)c1 + [H] (hydrogen atom); 99.4
C-H: [CH2]Sc1cncc(C(=O)OC)c1 + [H] (hydrogen atom); 95.0
C-O: [CH3] (methyl radical) + CSc1cncc(C([O])=O)c1; 88.8
C-S: COC(=O)c1c[c]cnc1 + C[S]; 87.0
C-S: COC(=O)c1cncc([S])c1 + [CH3] (methyl radical); 68.8

CCC1CCCC1CC

C-H: [CH2]CC1CCCC1CC + [H] (hydrogen atom); 101.4
C-H: C[CH]C1CCCC1CC + [H] (hydrogen atom); 98.3
C-H: CCC1[CH]CCC1CC + [H] (hydrogen atom); 96.5
C-H: CCC1C[CH]CC1CC + [H] (hydrogen atom); 96.0
C-H: CC[C]1CCCC1CC + [H] (hydrogen atom); 95.3
C-C: [CH3] (methyl radical) + [CH2]C1CCCC1CC; 88.9
C-C: [CH2]C (ethyl radical) + CCC1[CH]CCC1; 85.4

CS(=O)(=O)c1ccc(S(C)(=O)=O)nn1

C-H: CS(=O)(=O)c1[c]cc(S(C)(=O)=O)nn1 + [H] (hydrogen atom); 115.1
C-H: [CH2]S(=O)(=O)c1ccc(S(C)(=O)=O)nn1 + [H] (hydrogen atom); 105.0
C-S: C[S](=O)=O + CS(=O)(=O)c1cc[c]nn1; 76.0
C-S: [CH3] (methyl radical) + CS(=O)(=O)c1ccc([S](=O)=O)nn1; 74.8

CC#Cn1cccc1

C-H: CC#Cn1[c]ccc1 + [H] (hydrogen atom); 121.0
C-H: CC#Cn1c[c]cc1 + [H] (hydrogen atom); 119.5
C-C: [CH3] (methyl radical) + [C]#Cn1cccc1; 115.8
C-N: [C]#CC + C1=C[N]C=C1; 108.5
C-H: [CH2]C#Cn1cccc1 + [H] (hydrogen atom); 89.5

CC(C)(C)N(N)c1ccccc1CN

C-H: CC(C)(C)N(N)c1cc[c]cc1CN + [H] (hydrogen atom); 112.9
C-H: CC(C)(C)N(N)c1c[c]ccc1CN + [H] (hydrogen atom); 112.0
C-H: CC(C)(C)N(N)c1ccc[c]c1CN + [H] (hydrogen atom); 111.9
C-H: CC(C)(C)N(N)c1[c]cccc1CN + [H] (hydrogen atom); 110.2
C-H: [CH2]C(C)(C)N(N)c1ccccc1CN + [H] (hydrogen atom); 101.5
N-H: CC(C)(C)N(N)c1ccccc1C[NH] + [H] (hydrogen atom); 100.9
C-C: CC(C)(C)N(N)c1[c]cccc1 + [CH2]N; 94.1
C-C: [CH3] (methyl radical) + C[C](C)N(N)c1ccccc1CN; 81.1
C-H: CC(C)(C)N(N)c1ccccc1[CH]N + [H] (hydrogen atom); 78.4
N-H: CC(C)(C)N([NH])c1ccccc1CN + [H] (hydrogen atom); 78.2
C-N: CC(C)(C)[N]N + NCc1[c]cccc1; 77.2
C-N: [CH2]c1ccccc1N(N)C(C)(C)C + [NH2] (amino radical); 73.5
C-N: C[C](C)C (tert-butyl radical) + NCc1ccccc1[N]N; 53.3
N-N: CC(C)(C)[N]c1ccccc1CN + [NH2] (amino radical); 51.7